# Geometry, calculated (gas phase, Å, at the energy minimum)

28
C12H12N2OS
C -3.081 1.343 0.491
S -0.091 -4.276 -0.238
C 0.849 -2.058 -0.378
H -3.156 0.279 0.714
H -4.085 1.766 0.455
H 2.418 0.927 -0.545
C 1.590 -4.234 -0.190
C 2.289 -0.144 -0.470
O -2.490 1.510 -0.806
H 2.196 -5.121 -0.104
C 3.429 -0.989 -0.369
N -0.077 1.486 -0.599
H 4.412 -0.539 -0.370
C -1.476 3.092 0.571
H -2.751 2.558 2.278
C 3.303 -2.347 -0.277
N -0.342 -2.676 -0.365
C 1.998 -2.909 -0.278
C -0.177 0.218 -0.590
H -1.214 2.872 -1.598
C -1.298 2.265 -0.697
H -0.528 3.449 0.963
C 1.011 -0.641 -0.479
H -1.137 -0.288 -0.673
H 4.172 -2.986 -0.204
H -1.457 1.411 1.923
H -2.123 3.942 0.356
C -2.184 2.089 1.477

Structure: C(=N\[C@@H]1CCCO1)/c1cccc2csnc12

25
C9H12N2O2
H -1.437 1.994 -2.946
C -0.681 1.306 -2.574
C 0.680 -0.727 2.428
H -2.133 -0.109 -1.900
H 1.020 1.492 0.200
H 0.708 -1.113 -2.456
H 1.604 0.983 -1.393
C -0.259 0.346 2.516
H -1.231 0.995 4.417
C -0.576 0.377 3.830
H 2.300 -1.918 1.686
H -0.619 -0.390 0.170
O -0.298 1.799 -1.297
C -1.211 -0.113 -2.485
N 0.891 -1.264 3.612
H -1.458 -0.473 -3.484
C -0.179 -1.020 -1.824
H -0.574 -2.024 -1.670
C 0.728 1.011 -0.733
O 0.091 -0.575 4.500
C 1.479 -1.304 1.328
H -0.623 1.000 1.747
H 0.184 1.342 -3.248
C 0.251 -0.420 -0.492
N 1.343 -1.195 0.067

Structure: C(=N/[C@@H]1CCCOC1)/c1ccon1